**Electron affinities of radicals, calculated (gas phase, 298.15 K, ±2 kJ/mol)**

radical	anion	electron affinity (kJ/mol)
CSc1cccc([N]CN(C)C)c1	CSc1cccc([N-]CN(C)C)c1	186
CSc1cccc([N]CN)c1	CSc1cccc([N-]CN)c1	185
CSc1cccc(NC[NH])c1	CSc1cccc(NC[NH-])c1	143
CSc1cccc([N]CO)c1	CSc1cccc([N-]CO)c1	205
CSc1cccc(NC[O])c1	CSc1cccc(NC[O-])c1	244
CSc1cccc([N]COC(C)=O)c1	CSc1cccc([N-]COC(C)=O)c1	215
[CH2]C(=O)OCNc1cccc(SC)c1	[CH2-]C(=O)OCNc1cccc(SC)c1	205
CSc1cccc([N]CS(C)(=O)=O)c1	CSc1cccc([N-]CS(C)(=O)=O)c1	248
CSc1cccc(N[CH]S(C)(=O)=O)c1	CSc1cccc(N[CH-]S(C)(=O)=O)c1	187
[CH2]S(=O)(=O)CNc1cccc(SC)c1	[CH2-]S(=O)(=O)CNc1cccc(SC)c1	242
Cc1cccc([N]CC#N)c1	Cc1cccc([N-]CC#N)c1	214
Cc1cccc(N[CH]C#N)c1	Cc1cccc(N[CH-]C#N)c1	134
Cc1cccc([N]CC(C)C)c1	Cc1cccc([N-]CC(C)C)c1	162
Cc1cccc([N]CC(F)(F)F)c1	Cc1cccc([N-]CC(F)(F)F)c1	201